# Conformers (computed, gas phase, atoms numbered as in the SMILES, hydrogens last, machine-learned potential, ±0.4 kJ/mol)

## O=C(N[C@@H]1CN[C@@H](/C=N/O)[C@@H]2CCSCN[C@H]21)c1ccccc1

conformer: shape | relative energy (kJ/mol)
1: O1-C2-N3-C4 10°; C2-N3-C4-C5 -75°; N6-C7-C8-N9 115°; C8-N9-O10-H31 179°; O1-C2-C18-C19 -19°; N3 on C4 equatorial; C8 on C7 equatorial; C12 on C11 equatorial; N16 on C17 equatorial | 0.00
2: O1-C2-N3-C4 -3°; C2-N3-C4-C5 -143°; N6-C7-C8-N9 105°; C8-N9-O10-H31 -179°; O1-C2-C18-C19 155°; N3 on C4 equatorial; C8 on C7 equatorial; C12 on C11 equatorial; N16 on C17 equatorial; hydrogen bond N16-H···O1 2.11 Å | 7.10
3: O1-C2-N3-C4 -3°; C2-N3-C4-C5 -147°; N6-C7-C8-N9 105°; C8-N9-O10-H31 -178°; O1-C2-C18-C19 -23°; N3 on C4 equatorial; C8 on C7 equatorial; C12 on C11 equatorial; N16 on C17 equatorial; hydrogen bond N16-H···O1 2.11 Å | 19.38
4: O1-C2-N3-C4 -5°; C2-N3-C4-C5 -146°; N6-C7-C8-N9 104°; C8-N9-O10-H31 -179°; O1-C2-C18-C19 21°; N3 on C4 equatorial; C8 on C7 equatorial; C12 on C11 equatorial; N16 on C17 equatorial; hydrogen bond N16-H···O1 2.11 Å | 19.93
5: O1-C2-N3-C4 3°; C2-N3-C4-C5 -154°; N6-C7-C8-N9 -118°; C8-N9-O10-H31 179°; O1-C2-C18-C19 18°; hydrogen bond N16-H···O1 2.12 Å | 20.82

## O=C(N[C@@H]1CN[C@@H](/C=N/O)[C@H]2CCSCN[C@@H]21)c1ccccc1

1: O1-C2-N3-C4 -2°; C2-N3-C4-C5 -145°; N6-C7-C8-N9 -17°; C8-N9-O10-H31 -179°; O1-C2-C18-C19 23°; N3 on C4 axial; C8 on C7 axial; C12 on C11 equatorial; N16 on C17 equatorial | 0.00
2: O1-C2-N3-C4 -9°; C2-N3-C4-C5 -123°; N6-C7-C8-N9 -20°; C8-N9-O10-H31 -179°; O1-C2-C18-C19 -158°; N3 on C4 axial; C8 on C7 axial; C12 on C11 equatorial; N16 on C17 equatorial | 1.80
3: O1-C2-N3-C4 -8°; C2-N3-C4-C5 -109°; N6-C7-C8-N9 108°; C8-N9-O10-H31 -180°; O1-C2-C18-C19 22°; N3 on C4 axial; C8 on C7 axial; C12 on C11 equatorial; N16 on C17 equatorial | 3.25
4: O1-C2-N3-C4 -152°; C2-N3-C4-C5 -146°; N6-C7-C8-N9 107°; C8-N9-O10-H31 -179°; O1-C2-C18-C19 41°; N3 on C4 axial; C8 on C7 axial; C12 on C11 equatorial; N16 on C17 equatorial | 22.65
5: O1-C2-N3-C4 10°; C2-N3-C4-C5 -75°; N6-C7-C8-N9 11°; C8-N9-O10-H31 177°; O1-C2-C18-C19 161° | 23.79

## O=C(N[C@@H]1CN[C@@H](/C=N\O)[C@@H]2CCSCN[C@H]21)c1ccccc1

1: O1-C2-N3-C4 9°; C2-N3-C4-C5 -74°; N6-C7-C8-N9 -131°; C8-N9-O10-H31 178°; O1-C2-C18-C19 159°; N3 on C4 equatorial; C8 on C7 equatorial; C12 on C11 equatorial; N16 on C17 equatorial | 0.00
2: O1-C2-N3-C4 9°; C2-N3-C4-C5 -74°; N6-C7-C8-N9 62°; C8-N9-O10-H31 -179°; O1-C2-C18-C19 161°; N3 on C4 equatorial; C8 on C7 equatorial; C12 on C11 equatorial; N16 on C17 equatorial; hydrogen bond N6-H···O10 2.21 Å | 8.33
3: O1-C2-N3-C4 7°; C2-N3-C4-C5 -142°; N6-C7-C8-N9 -129°; C8-N9-O10-H31 179°; O1-C2-C18-C19 24°; N3 on C4 equatorial; C8 on C7 equatorial; C12 on C11 equatorial; N16 on C17 equatorial | 8.37
4: O1-C2-N3-C4 10°; C2-N3-C4-C5 -142°; N6-C7-C8-N9 61°; C8-N9-O10-H31 -180°; O1-C2-C18-C19 26°; N3 on C4 equatorial; C8 on C7 equatorial; C12 on C11 equatorial; N16 on C17 equatorial; hydrogen bond N6-H···O10 2.20 Å | 16.26

## O=C(N[C@@H]1CN[C@@H](/C=N\O)[C@H]2CCSCN[C@@H]21)c1ccccc1

1: O1-C2-N3-C4 -4°; C2-N3-C4-C5 -146°; N6-C7-C8-N9 -64°; C8-N9-O10-H31 -178°; O1-C2-C18-C19 -158°; N3 on C4 axial; C8 on C7 axial; C12 on C11 equatorial; N16 on C17 equatorial; hydrogen bond N6-H···O10 2.26 Å; hydrogen bond N16-H···O1 2.13 Å | 0.00
2: O1-C2-N3-C4 -5°; C2-N3-C4-C5 -125°; N6-C7-C8-N9 -64°; C8-N9-O10-H31 -178°; O1-C2-C18-C19 -160°; N3 on C4 axial; C8 on C7 axial; C12 on C11 equatorial; N16 on C17 equatorial; hydrogen bond N6-H···O10 2.28 Å | 2.82
3: O1-C2-N3-C4 -1°; C2-N3-C4-C5 -80°; N6-C7-C8-N9 -65°; C8-N9-O10-H31 -179°; O1-C2-C18-C19 -17°; hydrogen bond N6-H···O10 2.29 Å | 15.33
4: O1-C2-N3-C4 150°; C2-N3-C4-C5 -100°; N6-C7-C8-N9 -130°; C8-N9-O10-H31 178°; O1-C2-C18-C19 142°; N3 on C4 axial; C8 on C7 axial; C12 on C11 equatorial; N16 on C17 equatorial | 19.31

## C[C@@H](c1nnncc1C(=O)OC1(S)CCCCC1)[N+](=O)[O-]

1: C1-C2-C3-N4 -94°; C7-C8-C9-O10 145°; C8-C9-O11-C12 179°; C9-O11-C12-S13 -64°; O11-C12-S13-H27 76°; O11 on C12 equatorial; S13 on C12 axial | 0.00
2: C1-C2-C3-N4 -93°; C7-C8-C9-O10 -27°; C8-C9-O11-C12 180°; C9-O11-C12-S13 -63°; O11-C12-S13-H27 77°; O11 on C12 equatorial; S13 on C12 axial | 4.92
3: C1-C2-C3-N4 71°; C7-C8-C9-O10 -154°; C8-C9-O11-C12 -177°; C9-O11-C12-S13 63°; O11-C12-S13-H27 -77°; O11 on C12 equatorial; S13 on C12 axial | 5.94
4: C1-C2-C3-N4 77°; C7-C8-C9-O10 -163°; C8-C9-O11-C12 -180°; C9-O11-C12-S13 -64°; O11-C12-S13-H27 77°; O11 on C12 equatorial; S13 on C12 axial | 7.73

## CS(=O)(=O)C[C@@H](C=O)c1cccs1

1: C1-S2-C5-C6 84°; S2-C5-C6-C7 168°; C5-C6-C7-O8 1°; C5-C6-C9-C10 112° | 0.00
2: C1-S2-C5-C6 83°; S2-C5-C6-C7 169°; C5-C6-C7-O8 4°; C5-C6-C9-C10 -66° | 2.24
3: C1-S2-C5-C6 -107°; S2-C5-C6-C7 72°; C5-C6-C7-O8 12°; C5-C6-C9-C10 116° | 3.35
4: C1-S2-C5-C6 -105°; S2-C5-C6-C7 71°; C5-C6-C7-O8 16°; C5-C6-C9-C10 -74° | 3.41
5: C1-S2-C5-C6 -165°; S2-C5-C6-C7 166°; C5-C6-C7-O8 -3°; C5-C6-C9-C10 118° | 6.82